# Conformers of O=C(C[C@@H]1CCS[C@H]1C(F)(F)F)[C@H]1CCc2cnnnc2C1 (calculated, isolated molecules, atoms numbered as in the SMILES, hydrogens last, from a machine-learned potential, ±0.4 kJ/mol)

{"conformer": "1", "shape": "O1-C2-C3-C4 4°; C2-C3-C4-C5 -72°; S7-C8-C9-F10 61°; O1-C2-C13-C14 -84°", "relative_energy_kj_per_mol": 0.00}
{"conformer": "2", "shape": "O1-C2-C3-C4 11°; C2-C3-C4-C5 -172°; S7-C8-C9-F10 -178°; O1-C2-C13-C14 16°", "relative_energy_kj_per_mol": 0.25}
{"conformer": "3", "shape": "O1-C2-C3-C4 -17°; C2-C3-C4-C5 -67°; S7-C8-C9-F10 -56°; O1-C2-C13-C14 -23°", "relative_energy_kj_per_mol": 0.88}
{"conformer": "4", "shape": "O1-C2-C3-C4 -1°; C2-C3-C4-C5 -170°; S7-C8-C9-F10 -178°; O1-C2-C13-C14 -22°", "relative_energy_kj_per_mol": 2.05}
{"conformer": "5", "shape": "O1-C2-C3-C4 0°; C2-C3-C4-C5 -71°; S7-C8-C9-F10 65°; O1-C2-C13-C14 -94°", "relative_energy_kj_per_mol": 3.96}